## Conformers, calculated (gas phase, atoms numbered as in the SMILES, hydrogens last, ±0.4 kJ/mol)

### CSN(C(=O)O)c1cccs1

{"conformer": "1", "shape": "C1-S2-N3-C4 90°; S2-N3-C4-O5 179°; N3-C4-O6-H15 179°; S2-N3-C7-C8 -2°", "delta_e_kj_per_mol": 0.0}
{"conformer": "2", "shape": "C1-S2-N3-C4 94°; S2-N3-C4-O5 -177°; N3-C4-O6-H15 2°; S2-N3-C7-C8 -4°", "delta_e_kj_per_mol": 2.5}
{"conformer": "3", "shape": "C1-S2-N3-C4 85°; S2-N3-C4-O5 -7°; N3-C4-O6-H15 -180°; S2-N3-C7-C8 168°", "delta_e_kj_per_mol": 8.5}
{"conformer": "4", "shape": "C1-S2-N3-C4 -78°; S2-N3-C4-O5 4°; N3-C4-O6-H15 -179°; S2-N3-C7-C8 -13°", "delta_e_kj_per_mol": 10.4}
{"conformer": "5", "shape": "C1-S2-N3-C4 -82°; S2-N3-C4-O5 2°; N3-C4-O6-H15 -1°; S2-N3-C7-C8 -99°", "delta_e_kj_per_mol": 13.0}

### COC(=O)c1cc(Br)no1

{"conformer": "1", "shape": "C1-O2-C3-O4 0°; O2-C3-C5-C6 -180°", "delta_e_kj_per_mol": 0.0}
{"conformer": "2", "shape": "C1-O2-C3-O4 0°; O2-C3-C5-C6 3°", "delta_e_kj_per_mol": 1.9}

### CC(=O)c1ccc([N+](=O)[O-])o1

{"conformer": "1", "shape": "C1-C2-C4-C5 -180°; C6-C7-N8-O9 1°", "delta_e_kj_per_mol": 0.0}
{"conformer": "2", "shape": "C1-C2-C4-C5 0°; C6-C7-N8-O9 180°", "delta_e_kj_per_mol": 9.2}

### CC(=O)C/C=N/CC(C)(C)C

{"conformer": "1", "shape": "C1-C2-C4-C5 -89°; C2-C4-C5-N6 106°; C5-N6-C7-C8 124°; N6-C7-C8-C9 -62°", "delta_e_kj_per_mol": 0.0}
{"conformer": "2", "shape": "C1-C2-C4-C5 175°; C2-C4-C5-N6 -123°; C5-N6-C7-C8 -122°; N6-C7-C8-C9 -60°", "delta_e_kj_per_mol": 0.4}
{"conformer": "3", "shape": "C1-C2-C4-C5 -87°; C2-C4-C5-N6 106°; C5-N6-C7-C8 -123°; N6-C7-C8-C9 -60°", "delta_e_kj_per_mol": 0.7}
{"conformer": "4", "shape": "C1-C2-C4-C5 172°; C2-C4-C5-N6 -127°; C5-N6-C7-C8 122°; N6-C7-C8-C9 -180°", "delta_e_kj_per_mol": 1.1}
{"conformer": "5", "shape": "C1-C2-C4-C5 -68°; C2-C4-C5-N6 117°; C5-N6-C7-C8 129°; N6-C7-C8-C9 62°", "delta_e_kj_per_mol": 1.7}

### CC(=O)C/C=N\CC(C)(C)C

{"conformer": "1", "shape": "C1-C2-C4-C5 -56°; C2-C4-C5-N6 -79°; C5-N6-C7-C8 131°; N6-C7-C8-C9 -61°", "delta_e_kj_per_mol": 0.0}
{"conformer": "2", "shape": "C1-C2-C4-C5 -77°; C2-C4-C5-N6 110°; C5-N6-C7-C8 -178°; N6-C7-C8-C9 60°", "delta_e_kj_per_mol": 1.8}
{"conformer": "3", "shape": "C1-C2-C4-C5 110°; C2-C4-C5-N6 -134°; C5-N6-C7-C8 116°; N6-C7-C8-C9 -65°", "delta_e_kj_per_mol": 3.8}
{"conformer": "4", "shape": "C1-C2-C4-C5 -178°; C2-C4-C5-N6 149°; C5-N6-C7-C8 -113°; N6-C7-C8-C9 65°", "delta_e_kj_per_mol": 4.9}

### N#Cc1ccc([C@H]2C=CCC[C@H]2Cl)cc1

{"conformer": "1", "shape": "C5-C6-C7-C8 -36°", "delta_e_kj_per_mol": 0.0}
{"conformer": "2", "shape": "C5-C6-C7-C8 148°", "delta_e_kj_per_mol": 0.5}
{"conformer": "3", "shape": "C5-C6-C7-C8 -134°", "delta_e_kj_per_mol": 13.0}